# Computed effects of one substituent (gas phase, 298.15 K, ±0.02 eV)

## Bond dissociation enthalpy

substituent	molecule	product	bond dissociation enthalpy (eV)
fluoro	C#CCC(=O)NCF	C#CCC(=O)N[CH]F + [H]	4.284
methylsulfonyl	C#CCC(=O)NCS(C)(=O)=O	C#CCC(=O)N[CH]S(C)(=O)=O + [H]	4.052
hydroxymethyl	C#CCC(=O)NCCO	C#CCC(=O)N[CH]CO + [H]	4.076
methylthio	C#CCC(=O)NCSC	C#CCC(=O)N[CH]SC + [H]	3.965
dimethylamino	C#CCC(=O)NCN(C)C	C#CCC(=O)N[CH]N(C)C + [H]	4.055
mercapto	C#CCC(=O)NCS	C#CCC(=O)N[CH]S + [H]	3.989
acetoxy	C#CCC(=O)NCOC(C)=O	C#CCC(=O)N[CH]OC(C)=O + [H]	4.259
cyclopropyl	C#CCC(=O)NCC1CC1	C#CCC(=O)N[CH]C1CC1 + [H]	3.997
tert-butyl	C#CCC(=O)NCC(C)(C)C	C#CCC(=O)N[CH]C(C)(C)C + [H]	4.097
trifluoromethyl	C#CCC(=O)NCC(F)(F)F	C#CCC(=O)N[CH]C(F)(F)F + [H]	4.111
2-hydroxyethyl	C#CCC(=O)NCCCO	C#CCC(=O)N[CH]CCO + [H]	4.151
benzyl	C#CCC(=O)NCCc1ccccc1	C#CCC(=O)N[CH]Cc1ccccc1 + [H]	4.242
ethynyl	C#CCNC(=O)CC#C	C#C[CH]NC(=O)CC#C + [H]	3.568
vinyl	C#CCC(=O)NCC=C	C#CCC(=O)N[CH]C=C + [H]	3.437
acetyl	C#CCC(=O)NCC(C)=O	C#CCC(=O)N[CH]C(C)=O + [H]	3.555
chloro	C#CCC(=O)NCCl	C#CCC(=O)N[CH]Cl + [H]	4.107
cyano	C#CCC(=O)NCC#N	C#CCC(=O)N[CH]C#N + [H]	3.673
acetamido	C#CCC(=O)NCNC(C)=O	C#CCC(=O)N[CH]NC(C)=O + [H]	3.968
isopropyl	C#CCC(=O)NCC(C)C	C#CCC(=O)N[CH]C(C)C + [H]	4.073
carboxy	C#CCC(=O)NCC(=O)O	C#CCC(=O)N[CH]C(=O)O + [H]	3.654
hydroxy	C#CCC(=O)NCO	C#CCC(=O)N[CH]O + [H]	4.171
formyl	C#CCC(=O)NCC=O	C#CCC(=O)N[CH]C=O + [H]	3.489
nitro	C#CCC(=O)NC[N+](=O)[O-]	C#CCC(=O)N[CH][N+](=O)[O-] + [H]	3.833
H	C#CCC(=O)NC	C#CCC(=O)N[CH2] + [H]	4.064
ethyl	C#CCC(=O)NCCC	C#CCC(=O)N[CH]CC + [H]	4.051
bromo	C#CCC(=O)NCBr	C#CCC(=O)N[CH]Br + [H]	4.152
phenyl	C#CCC(=O)NCc1ccccc1	C#CCC(=O)N[CH]c1ccccc1 + [H]	3.566
aminomethyl	C#CCC(=O)NCCN	C#CCC(=O)N[CH]CN + [H]	4.006
methyl	C#CCC(=O)NCC	C#CCC(=O)N[CH]C + [H]	4.028
carbamoyl	C#CCC(=O)NCC(N)=O	C#CCC(=O)N[CH]C(N)=O + [H]	3.712
methoxy	C#CCC(=O)NCOC	C#CCC(=O)N[CH]OC + [H]	4.101
methoxycarbonyl	C#CCC(=O)NCC(=O)OC	C#CCC(=O)N[CH]C(=O)OC + [H]	3.669
amino	C#CCC(=O)NCN	C#CCC(=O)N[CH]N + [H]	4.059

substituent	molecule	product	bond dissociation enthalpy (eV)
mercapto	COC(=O)CC(O)S	COC(=O)C[C](O)S + [H]	3.984
carbamoyl	COC(=O)CC(O)C(N)=O	COC(=O)C[C](O)C(N)=O + [H]	3.720
4-methylphenyl	COC(=O)CC(O)c1ccc(C)cc1	COC(=O)C[C](O)c1ccc(C)cc1 + [H]	3.626
methyl	COC(=O)CC(C)O	COC(=O)C[C](C)O + [H]	4.064
acetyl	COC(=O)CC(O)C(C)=O	COC(=O)C[C](O)C(C)=O + [H]	3.528
2-hydroxyethyl	COC(=O)CC(O)CCO	COC(=O)C[C](O)CCO + [H]	4.090
propargyl	C#CCC(O)CC(=O)OC	C#CC[C](O)CC(=O)OC + [H]	4.106
cyclobutyl	COC(=O)CC(O)C1CCC1	COC(=O)C[C](O)C1CCC1 + [H]	4.038
H	COC(=O)CCO	COC(=O)C[CH]O + [H]	4.113
trimethylsilyl	COC(=O)CC(O)[Si](C)(C)C	COC(=O)C[C](O)[Si](C)(C)C + [H]	3.853

## Deprotonation enthalpy

substituent	molecule	product	deprotonation enthalpy (eV)
nitro	NN1CC([N+](=O)[O-])CC1=O	NN1CC([N+](=O)[O-])[CH-]C1=O	15.225
dimethylamino	CN(C)C1CC(=O)N(N)C1	CN(C)C1[CH-]C(=O)N(N)C1	15.935
cyano	N#CC1CC(=O)N(N)C1	N#CC1[CH-]C(=O)N(N)C1	15.467
methyl	CC1CC(=O)N(N)C1	CC1[CH-]C(=O)N(N)C1	16.062
trifluoromethyl	NN1CC(C(F)(F)F)CC1=O	NN1CC(C(F)(F)F)[CH-]C1=O	15.618
isopropyl	CC(C)C1CC(=O)N(N)C1	CC(C)C1[CH-]C(=O)N(N)C1	16.031
ethynyl	C#CC1CC(=O)N(N)C1	C#CC1[CH-]C(=O)N(N)C1	15.861
acetoxy	CC(=O)OC1CC(=O)N(N)C1	CC(=O)OC1[CH-]C(=O)N(N)C1	15.553
methylthio	CSC1CC(=O)N(N)C1	CSC1[CH-]C(=O)N(N)C1	15.627
fluoro	NN1CC(F)CC1=O	NN1CC(F)[CH-]C1=O	15.557
acetyl	CC(=O)C1CC(=O)N(N)C1	CC(=O)C1[CH-]C(=O)N(N)C1	15.629
tert-butyl	CC(C)(C)C1CC(=O)N(N)C1	CC(C)(C)C1[CH-]C(=O)N(N)C1	15.990
hydroxymethyl	NN1CC(CO)CC1=O	NN1CC(CO)[CH-]C1=O	15.715
vinyl	C=CC1CC(=O)N(N)C1	C=CC1[CH-]C(=O)N(N)C1	15.933
acetamido	CC(=O)NC1CC(=O)N(N)C1	CC(=O)NC1[CH-]C(=O)N(N)C1	15.631
methoxycarbonyl	COC(=O)C1CC(=O)N(N)C1	COC(=O)C1[CH-]C(=O)N(N)C1	15.827
amino	NC1CC(=O)N(N)C1	NC1[CH-]C(=O)N(N)C1	15.911
ethyl	CCC1CC(=O)N(N)C1	CCC1[CH-]C(=O)N(N)C1	16.040
benzyl	NN1CC(Cc2ccccc2)CC1=O	NN1CC(Cc2ccccc2)[CH-]C1=O	15.948
aminomethyl	NCC1CC(=O)N(N)C1	NCC1[CH-]C(=O)N(N)C1	15.890
carbamoyl	NC(=O)C1CC(=O)N(N)C1	NC(=O)C1[CH-]C(=O)N(N)C1	15.553
formyl	NN1CC(C=O)CC1=O	NN1CC(C=O)[CH-]C1=O	15.547
H	NN1CCCC1=O	NN1CC[CH-]C1=O	16.131
carboxy	NN1CC(C(=O)O)CC1=O	NN1CC(C(=O)O)[CH-]C1=O	15.769
phenyl	NN1CC(c2ccccc2)CC1=O	NN1CC(c2ccccc2)[CH-]C1=O	15.845
mercapto	NN1CC(S)CC1=O	NN1CC(S)[CH-]C1=O	15.627
methylsulfonyl	CS(=O)(=O)C1CC(=O)N(N)C1	CS(=O)(=O)C1[CH-]C(=O)N(N)C1	15.297
hydroxy	NN1CC(O)CC1=O	NN1CC(O)[CH-]C1=O	15.656
cyclopropyl	NN1CC(C2CC2)CC1=O	NN1CC(C2CC2)[CH-]C1=O	16.020
methoxy	COC1CC(=O)N(N)C1	COC1[CH-]C(=O)N(N)C1	15.788